Reaction energies, calculated (isolated molecules, 298.15 K, ±2 kJ/mol)

reaction	type	heat of reaction (kJ/mol)	ΔG (kJ/mol)	log10 K
O=NOCCCO -> O=CCCON=O + hydrogen ([H][H])	loss of hydrogen from the alcohol	75.8	38.7	-6.8
O=NOCCCO -> C=CCON=O + water (O)	loss of water	42.1	-3.4	0.6
O=NOCCF + chlorine (ClCl) -> O=NOC(Cl)CF + hydrogen chloride (Cl)	chlorination of a saturated carbon	-124.5	-122.5	21.5
O=NOCCF + water (O) -> OCCF + O=NO	hydrolysis of the nitrite	15.7	12.2	-2.1
O=NOCCl + water (O) -> OCCl + O=NO	hydrolysis of the nitrite	10.4	6.7	-1.2
O=NOCCl + chlorine (ClCl) -> O=NOC(Cl)Cl + hydrogen chloride (Cl)	chlorination of a saturated carbon	-105.3	-103.8	18.2
O=NOCF + chlorine (ClCl) -> O=NOC(F)Cl + hydrogen chloride (Cl)	chlorination of a saturated carbon	-117.1	-116.2	20.4
O=NOCF + water (O) -> OCF + O=NO	hydrolysis of the nitrite	9.5	5.7	-1.0
O=NOCOC(F)(F)F + chlorine (ClCl) -> O=NOC(Cl)OC(F)(F)F + hydrogen chloride (Cl)	chlorination of a saturated carbon	-107.6	-104.8	18.4
O=NOCOC(F)(F)F + water (O) -> OCOC(F)(F)F + O=NO	hydrolysis of the nitrite	7.3	3.4	-0.6
O=NOCOc1ccccc1 + chlorine (ClCl) -> O=NOCOc1ccc(Cl)cc1 + hydrogen chloride (Cl)	chlorination of the aromatic ring	-120.7	-118.5	20.8
O=NOCOc1ccccc1 + water (O) -> OCOc1ccccc1 + O=NO	hydrolysis of the nitrite	12.7	7.7	-1.4